Enthalpies of isomers (calculated, isolated molecules, 298.15 K)

**C14H24 (±0.2 kcal/mol)**

{"isomer": "C=C[C@@H](C[C@@H](C=C)C(=C)C)C(C)(C)C", "relative_enthalpy_kcal_per_mol": 0.0}
{"isomer": "C=C[C@H](C[C@@H](C=C)C(C)(C)C)C(=C)C", "relative_enthalpy_kcal_per_mol": 0.6}

**C17H27N3O3 (±1 kcal/mol)**

{"isomer": "CC(C)(C)c1ncc(CO)c(C(=O)OCCC[C@H]2CCCN2)n1", "relative_enthalpy_kcal_per_mol": 0.0}
{"isomer": "COC(=O)N1CN[C@H](CC[C@H](N)c2ccccc2C)C[C@H]1OC", "relative_enthalpy_kcal_per_mol": 1.1}
{"isomer": "O=C(N[C@@H]1CC[C@@H](NCN2CCCCOC2)CC1)c1ccco1", "relative_enthalpy_kcal_per_mol": 24.9}
{"isomer": "CN(C)[C@H]1CO[C@H](N[C@@H]2CCCc3ccncc3OC2)[C@@H]1CO", "relative_enthalpy_kcal_per_mol": 36.9}
{"isomer": "CO[C@H]1[C@H]2CCCCC[C@@H]2[C@@]2([C@H](O)c3nnco3)CCNC[C@@H]12", "relative_enthalpy_kcal_per_mol": 37.1}
{"isomer": "CCO[C@H]1C[C@H](NN)[C@@]2(C(=O)c3cocn3)CCC[C@@]12C(C)C", "relative_enthalpy_kcal_per_mol": 45.6}
{"isomer": "CC(C)c1nnc(CC2(O[C@H]3CC[C@H]3/C=N/O)CCCCC2)o1", "relative_enthalpy_kcal_per_mol": 61.9}
{"isomer": "C=C[C@H]1c2ncoc2N[C@@H]1[C@H](CC[C@@H]1NCCC[C@H]1OC)OC", "relative_enthalpy_kcal_per_mol": 64.9}

**C8H11NO2 (±0.2 kcal/mol)**

{"isomer": "CC#CCC(=O)/C=C(\\O)CN", "relative_enthalpy_kcal_per_mol": 0.0}
{"isomer": "CC#CCC(=O)/C=C(/O)CN", "relative_enthalpy_kcal_per_mol": 4.9}

**C11H9F (±0.2 kcal/mol)**

{"isomer": "C#C/C=C/c1cccc(CF)c1", "relative_enthalpy_kcal_per_mol": 0.0}
{"isomer": "C#C/C=C\\c1cccc(CF)c1", "relative_enthalpy_kcal_per_mol": 0.6}

**C16H15N (±0.3 kcal/mol)**

{"isomer": "N#Cc1ccc(/C=C/C=C/C=C/C2CC2)cc1", "relative_enthalpy_kcal_per_mol": 0.0}
{"isomer": "N#Cc1ccc(/C=C/C=C\\C=C/C2CC2)cc1", "relative_enthalpy_kcal_per_mol": 1.3}
{"isomer": "N#Cc1ccc(/C=C/C=C\\C=C\\C2CC2)cc1", "relative_enthalpy_kcal_per_mol": 1.4}
{"isomer": "N#Cc1ccc(/C=C/C=C/C=C\\C2CC2)cc1", "relative_enthalpy_kcal_per_mol": 1.5}

**C9H13NO (±0.5 kcal/mol)**

{"isomer": "C=C[C@H]1C=CCC[C@@H]1C(N)=O", "relative_enthalpy_kcal_per_mol": 0.0}
{"isomer": "C=C/C=C(/C=C)C(=O)N(C)C", "relative_enthalpy_kcal_per_mol": 25.2}
{"isomer": "C=Cc1cc(C(C)(C)C)on1", "relative_enthalpy_kcal_per_mol": 29.1}
{"isomer": "CC(=O)/C=C/C=N/C1CCC1", "relative_enthalpy_kcal_per_mol": 32.9}
{"isomer": "C#C[C@@H]1CC[C@@H](/C=N/O)CC1", "relative_enthalpy_kcal_per_mol": 63.0}

**C20H26N2 (±0.3 kcal/mol)**

{"isomer": "c1ccc2cc(NC[C@H]3CCC[C@H]4CCNC[C@@H]43)ccc2c1", "relative_enthalpy_kcal_per_mol": 0.0}
{"isomer": "c1ccc2cc(NC[C@H]3CCC[C@@H]4CCNC[C@@H]43)ccc2c1", "relative_enthalpy_kcal_per_mol": 0.6}
{"isomer": "c1ccc2cc(NC[C@H]3CCC[C@@H]4CCNC[C@H]43)ccc2c1", "relative_enthalpy_kcal_per_mol": 1.8}
{"isomer": "c1ccc2cc(NC[C@H]3CCC[C@H]4CCNC[C@H]43)ccc2c1", "relative_enthalpy_kcal_per_mol": 7.2}

**C13H9N (±0.6 kcal/mol)**

{"isomer": "C#Cc1ncccc1-c1ccccc1", "relative_enthalpy_kcal_per_mol": 0.0}
{"isomer": "CC#CC#CCc1ccc(C#N)cc1", "relative_enthalpy_kcal_per_mol": 34.2}